Computed conformers (gas phase, atoms numbered as in the SMILES, hydrogens last, from a machine-learned potential, ±0.1 kcal/mol):

CC(=O)OC/C=C\S(C)(=O)=O:

conformer	shape	energy above the lowest (kcal/mol)
1	C1-C2-O4-C5 177°; C2-O4-C5-C6 79°; O4-C5-C6-C7 -140°; C6-C7-S8-C9 89°	0.00
2	C1-C2-O4-C5 180°; C2-O4-C5-C6 78°; O4-C5-C6-C7 109°; C6-C7-S8-C9 -76°	2.29
3	C1-C2-O4-C5 179°; C2-O4-C5-C6 179°; O4-C5-C6-C7 166°; C6-C7-S8-C9 -109°	2.56
4	C1-C2-O4-C5 174°; C2-O4-C5-C6 -170°; O4-C5-C6-C7 59°; C6-C7-S8-C9 -93°	3.25

CC(=O)OC/C=C/c1ccc(C#N)cc1:

conformer	shape	energy above the lowest (kcal/mol)
1	C1-C2-O4-C5 180°; C2-O4-C5-C6 78°; O4-C5-C6-C7 116°; C6-C7-C8-C9 169°	0.00
2	C1-C2-O4-C5 179°; C2-O4-C5-C6 -78°; O4-C5-C6-C7 -115°; C6-C7-C8-C9 -173°	0.01
3	C1-C2-O4-C5 175°; C2-O4-C5-C6 -83°; O4-C5-C6-C7 110°; C6-C7-C8-C9 -16°	0.12
4	C1-C2-O4-C5 -180°; C2-O4-C5-C6 179°; O4-C5-C6-C7 -1°; C6-C7-C8-C9 167°	0.51
5	C1-C2-O4-C5 179°; C2-O4-C5-C6 -177°; O4-C5-C6-C7 -123°; C6-C7-C8-C9 -10°	0.54

CC(=O)OC/C=C\c1ccc(C#N)cc1:

conformer	shape	energy above the lowest (kcal/mol)
1	C1-C2-O4-C5 178°; C2-O4-C5-C6 -74°; O4-C5-C6-C7 -92°; C6-C7-C8-C9 -145°	0.00
2	C1-C2-O4-C5 177°; C2-O4-C5-C6 -86°; O4-C5-C6-C7 139°; C6-C7-C8-C9 134°	0.32
3	C1-C2-O4-C5 179°; C2-O4-C5-C6 -176°; O4-C5-C6-C7 -99°; C6-C7-C8-C9 40°	0.80
4	C1-C2-O4-C5 178°; C2-O4-C5-C6 -76°; O4-C5-C6-C7 -10°; C6-C7-C8-C9 -59°	1.57

CC(=O)OC/C=C/c1ccc(C(F)(F)F)cc1:

conformer	shape	energy above the lowest (kcal/mol)
1	C1-C2-O4-C5 -179°; C2-O4-C5-C6 -77°; O4-C5-C6-C7 -115°; C6-C7-C8-C9 -169°; C10-C11-C12-F13 -61°	0.00
2	C1-C2-O4-C5 176°; C2-O4-C5-C6 -83°; O4-C5-C6-C7 108°; C6-C7-C8-C9 -23°; C10-C11-C12-F13 28°	0.14
3	C1-C2-O4-C5 -180°; C2-O4-C5-C6 -176°; O4-C5-C6-C7 -123°; C6-C7-C8-C9 13°; C10-C11-C12-F13 -21°	0.44
4	C1-C2-O4-C5 179°; C2-O4-C5-C6 -178°; O4-C5-C6-C7 -123°; C6-C7-C8-C9 -12°; C10-C11-C12-F13 144°	0.47
5	C1-C2-O4-C5 180°; C2-O4-C5-C6 180°; O4-C5-C6-C7 -2°; C6-C7-C8-C9 -16°; C10-C11-C12-F13 -99°	0.51

CC(=O)OC/C=C\c1ccc(C(F)(F)F)cc1:

conformer	shape	energy above the lowest (kcal/mol)
1	C1-C2-O4-C5 -178°; C2-O4-C5-C6 75°; O4-C5-C6-C7 93°; C6-C7-C8-C9 144°; C10-C11-C12-F13 -92°	0.00
2	C1-C2-O4-C5 178°; C2-O4-C5-C6 -75°; O4-C5-C6-C7 -92°; C6-C7-C8-C9 -144°; C10-C11-C12-F13 -72°	0.01
3	C1-C2-O4-C5 -176°; C2-O4-C5-C6 86°; O4-C5-C6-C7 -139°; C6-C7-C8-C9 -135°; C10-C11-C12-F13 112°	0.53
4	C1-C2-O4-C5 178°; C2-O4-C5-C6 175°; O4-C5-C6-C7 146°; C6-C7-C8-C9 -146°; C10-C11-C12-F13 -39°	0.62
5	C1-C2-O4-C5 178°; C2-O4-C5-C6 -76°; O4-C5-C6-C7 -10°; C6-C7-C8-C9 124°; C10-C11-C12-F13 31°	1.45

CC(=O)OC/C=C/c1ccc(N)cc1:

conformer	shape	energy above the lowest (kcal/mol)
1	C1-C2-O4-C5 179°; C2-O4-C5-C6 -77°; O4-C5-C6-C7 -111°; C6-C7-C8-C9 -175°; C10-C11-N12-H24 26°	0.00
2	C1-C2-O4-C5 178°; C2-O4-C5-C6 -79°; O4-C5-C6-C7 -113°; C6-C7-C8-C9 180°; C10-C11-N12-H24 -26°	0.00
3	C1-C2-O4-C5 -175°; C2-O4-C5-C6 85°; O4-C5-C6-C7 -110°; C6-C7-C8-C9 9°; C10-C11-N12-H24 26°	0.23
4	C1-C2-O4-C5 179°; C2-O4-C5-C6 -178°; O4-C5-C6-C7 -121°; C6-C7-C8-C9 -1°; C10-C11-N12-H24 -157°	0.41
5	C1-C2-O4-C5 179°; C2-O4-C5-C6 178°; O4-C5-C6-C7 -1°; C6-C7-C8-C9 173°; C10-C11-N12-H24 -26°	0.96